Conformers, calculated (gas phase, atoms numbered as in the SMILES, hydrogens last, ±0.1 kcal/mol)

CO/C(CB(O)O)=N/CC(C)=O

conformer,shape,energy above the lowest (kcal/mol)
1,C1-O2-C3-C4 177°; O2-C3-C4-B5 -84°; C3-C4-B5-O6 133°; C4-B5-O6-H18 178°; C4-B5-O7-H19 0°; hydrogen bond O7-H···O12 1.81 Å,0.00
2,C1-O2-C3-C4 177°; O2-C3-C4-B5 -71°; C3-C4-B5-O6 63°; C4-B5-O6-H18 -6°; C4-B5-O7-H19 10°; hydrogen bond O7-H···O12 2.12 Å,2.51
3,C1-O2-C3-C4 179°; O2-C3-C4-B5 -64°; C3-C4-B5-O6 -145°; C4-B5-O6-H18 3°; C4-B5-O7-H19 -1°,4.71
4,C1-O2-C3-C4 -177°; O2-C3-C4-B5 91°; C3-C4-B5-O6 23°; C4-B5-O6-H18 180°; C4-B5-O7-H19 -177°,7.30

CO/C(CB(O)O)=N\CC(C)=O

conformer,shape,energy above the lowest (kcal/mol)
1,C1-O2-C3-C4 -1°; O2-C3-C4-B5 81°; C3-C4-B5-O6 -165°; C4-B5-O6-H18 -177°; C4-B5-O7-H19 1°; hydrogen bond O7-H···O12 1.89 Å,0.00
2,C1-O2-C3-C4 -5°; O2-C3-C4-B5 80°; C3-C4-B5-O6 -166°; C4-B5-O6-H18 0°; C4-B5-O7-H19 2°; hydrogen bond O7-H···O12 1.90 Å,3.06

CO/C(CB(O)O)=N/CC(N)=O

conformer,shape,energy above the lowest (kcal/mol)
1,C1-O2-C3-C4 -180°; O2-C3-C4-B5 -62°; C3-C4-B5-O6 -146°; C4-B5-O6-H18 -177°; C4-B5-O7-H19 -1°,0.00
2,C1-O2-C3-C4 -179°; O2-C3-C4-B5 117°; C3-C4-B5-O6 -78°; C4-B5-O6-H18 -180°; C4-B5-O7-H19 -8°; hydrogen bond O7-H···O12 1.86 Å,0.86
3,C1-O2-C3-C4 177°; O2-C3-C4-B5 -95°; C3-C4-B5-O6 171°; C4-B5-O6-H18 179°; C4-B5-O7-H19 1°,1.42

CO/C(CB(O)O)=N\CC(N)=O

conformer,shape,energy above the lowest (kcal/mol)
1,C1-O2-C3-C4 0°; O2-C3-C4-B5 -173°; C3-C4-B5-O6 -178°; C4-B5-O6-H18 -179°; C4-B5-O7-H19 -2°; hydrogen bond O7-H···N8 1.82 Å,0.00
2,C1-O2-C3-C4 2°; O2-C3-C4-B5 179°; C3-C4-B5-O6 1°; C4-B5-O6-H18 0°; C4-B5-O7-H19 -180°; hydrogen bond O6-H···N8 1.81 Å,0.58
3,C1-O2-C3-C4 7°; O2-C3-C4-B5 -82°; C3-C4-B5-O6 167°; C4-B5-O6-H18 177°; C4-B5-O7-H19 0°; hydrogen bond O7-H···O12 1.83 Å,0.96